Calculated bond dissociation enthalpy by substituent (isolated molecules, 298.15 K, ±0.6 kcal/mol)

substituent: molecule | product | bond dissociation enthalpy (kcal/mol)
chloro: C=Cc1cccc(NC(=O)CCl)c1 | C=Cc1[c]c(NC(=O)CCl)ccc1 + [H] | 112.7
nitro: C=Cc1cccc(NC(=O)C[N+](=O)[O-])c1 | C=Cc1[c]c(NC(=O)C[N+](=O)[O-])ccc1 + [H] | 112.7
isopropyl: C=Cc1cccc(NC(=O)CC(C)C)c1 | C=Cc1[c]c(NC(=O)CC(C)C)ccc1 + [H] | 112.5
ethyl: C=Cc1cccc(NC(=O)CCC)c1 | C=Cc1[c]c(NC(=O)CCC)ccc1 + [H] | 112.5
acetyl: C=Cc1cccc(NC(=O)CC(C)=O)c1 | C=Cc1[c]c(NC(=O)CC(C)=O)ccc1 + [H] | 112.5
cyclopropyl: C=Cc1cccc(NC(=O)CC2CC2)c1 | C=Cc1[c]c(NC(=O)CC2CC2)ccc1 + [H] | 112.5
carbamoyl: C=Cc1cccc(NC(=O)CC(N)=O)c1 | C=Cc1[c]c(NC(=O)CC(N)=O)ccc1 + [H] | 112.6
acetoxy: C=Cc1cccc(NC(=O)COC(C)=O)c1 | C=Cc1[c]c(NC(=O)COC(C)=O)ccc1 + [H] | 112.6
amino: C=Cc1cccc(NC(=O)CN)c1 | C=Cc1[c]c(NC(=O)CN)ccc1 + [H] | 112.8
fluoro: C=Cc1cccc(NC(=O)CF)c1 | C=Cc1[c]c(NC(=O)CF)ccc1 + [H] | 112.8
vinyl: C=CCC(=O)Nc1cccc(C=C)c1 | C=CCC(=O)Nc1[c]c(C=C)ccc1 + [H] | 112.6
acetamido: C=Cc1cccc(NC(=O)CNC(C)=O)c1 | C=Cc1[c]c(NC(=O)CNC(C)=O)ccc1 + [H] | 113.3
ethynyl: C#CCC(=O)Nc1cccc(C=C)c1 | C#CCC(=O)Nc1[c]c(C=C)ccc1 + [H] | 112.6
H: C=Cc1cccc(NC(C)=O)c1 | C=Cc1[c]c(NC(C)=O)ccc1 + [H] | 112.5
hydroxymethyl: C=Cc1cccc(NC(=O)CCO)c1 | C=Cc1[c]c(NC(=O)CCO)ccc1 + [H] | 112.5
phenyl: C=Cc1cccc(NC(=O)Cc2ccccc2)c1 | C=Cc1[c]c(NC(=O)Cc2ccccc2)ccc1 + [H] | 112.6
tert-butyl: C=Cc1cccc(NC(=O)CC(C)(C)C)c1 | C=Cc1[c]c(NC(=O)CC(C)(C)C)ccc1 + [H] | 112.4
mercapto: C=Cc1cccc(NC(=O)CS)c1 | C=Cc1[c]c(NC(=O)CS)ccc1 + [H] | 112.6
aminomethyl: C=Cc1cccc(NC(=O)CCN)c1 | C=Cc1[c]c(NC(=O)CCN)ccc1 + [H] | 112.4
methylsulfonyl: C=Cc1cccc(NC(=O)CS(C)(=O)=O)c1 | C=Cc1[c]c(NC(=O)CS(C)(=O)=O)ccc1 + [H] | 112.6
trifluoromethyl: C=Cc1cccc(NC(=O)CC(F)(F)F)c1 | C=Cc1[c]c(NC(=O)CC(F)(F)F)ccc1 + [H] | 112.6
methyl: C=Cc1cccc(NC(=O)CC)c1 | C=Cc1[c]c(NC(=O)CC)ccc1 + [H] | 112.5
hydroxy: C=Cc1cccc(NC(=O)CO)c1 | C=Cc1[c]c(NC(=O)CO)ccc1 + [H] | 113.0
cyano: C=Cc1cccc(NC(=O)CC#N)c1 | C=Cc1[c]c(NC(=O)CC#N)ccc1 + [H] | 112.7
formyl: C=Cc1cccc(NC(=O)CC=O)c1 | C=Cc1[c]c(NC(=O)CC=O)ccc1 + [H] | 112.5
bromo: C=Cc1cccc(NC(=O)CBr)c1 | C=Cc1[c]c(NC(=O)CBr)ccc1 + [H] | 112.6
carboxy: C=Cc1cccc(NC(=O)CC(=O)O)c1 | C=Cc1[c]c(NC(=O)CC(=O)O)ccc1 + [H] | 112.5
methylthio: C=Cc1cccc(NC(=O)CSC)c1 | C=Cc1[c]c(NC(=O)CSC)ccc1 + [H] | 112.7
methoxy: C=Cc1cccc(NC(=O)COC)c1 | C=Cc1[c]c(NC(=O)COC)ccc1 + [H] | 112.7
dimethylamino: C=Cc1cccc(NC(=O)CN(C)C)c1 | C=Cc1[c]c(NC(=O)CN(C)C)ccc1 + [H] | 112.8
methoxycarbonyl: C=Cc1cccc(NC(=O)CC(=O)OC)c1 | C=Cc1[c]c(NC(=O)CC(=O)OC)ccc1 + [H] | 112.5